Enthalpies of homolysis (calculated, gas phase, 298.15 K, ±0.5 kcal/mol)

FC(F)(F)C1COC(Br)C1:

bond: radicals formed | enthalpy of homolysis (kcal/mol)
C-F: [F] (fluorine atom) + F[C](F)C1COC(Br)C1 | 127.6
C-C: F[C](F)F + BrC1C[CH]CO1 | 98.4
C-Br: FC(F)(F)C1C[CH]OC1 + [Br] (bromine atom) | 69.7
C-H: FC(F)(F)[C]1COC(Br)C1 + [H] (hydrogen atom) | 100.5
C-H: FC(F)(F)C1[CH]OC(Br)C1 + [H] (hydrogen atom) | 96.8
C-H: FC(F)(F)C1CO[C](Br)C1 + [H] (hydrogen atom) | 98.3
C-H: FC(F)(F)C1[CH]C(Br)OC1 + [H] (hydrogen atom) | 97.4

FC(F)(F)C1COC(C2CC2)C1:

C-F: [F] (fluorine atom) + F[C](F)C1COC(C2CC2)C1 | 127.9
C-C: F[C](F)F + [CH]1COC(C2CC2)C1 | 99.2
C-C: FC(F)(F)C1C[CH]OC1 + [CH]1CC1 | 96.1
C-H: FC(F)(F)[C]1COC(C2CC2)C1 + [H] (hydrogen atom) | 99.6
C-H: FC(F)(F)C1[CH]OC(C2CC2)C1 + [H] (hydrogen atom) | 94.7
C-H: FC(F)(F)C1CO[C](C2CC2)C1 + [H] (hydrogen atom) | 92.9
C-H: FC(F)(F)C1COC([C]2CC2)C1 + [H] (hydrogen atom) | 108.0
C-H: FC(F)(F)C1COC(C2[CH]C2)C1 + [H] (hydrogen atom) | 109.4
C-H: FC(F)(F)C1[CH]C(C2CC2)OC1 + [H] (hydrogen atom) | 100.6

FC(F)(F)C1COC(Cc2ccccc2)C1:

C-F: [F] (fluorine atom) + F[C](F)C1COC(Cc2ccccc2)C1 | 127.7
C-C: F[C](F)F + [CH]1COC(Cc2ccccc2)C1 | 99.2
C-C: FC(F)(F)C1C[CH]OC1 + [CH2]c1ccccc1 (benzyl radical) | 75.6
C-C: [CH2]C1CC(C(F)(F)F)CO1 + [c]1ccccc1 (phenyl radical) | 104.4
C-H: FC(F)(F)[C]1COC(Cc2ccccc2)C1 + [H] (hydrogen atom) | 99.7
C-H: FC(F)(F)C1[CH]OC(Cc2ccccc2)C1 + [H] (hydrogen atom) | 94.0
C-H: FC(F)(F)C1CO[C](Cc2ccccc2)C1 + [H] (hydrogen atom) | 93.8
C-H: FC(F)(F)C1COC([CH]c2ccccc2)C1 + [H] (hydrogen atom) | 89.7
C-H: FC(F)(F)C1COC(Cc2[c]cccc2)C1 + [H] (hydrogen atom) | 112.2
C-H: FC(F)(F)C1COC(Cc2c[c]ccc2)C1 + [H] (hydrogen atom) | 112.5
C-H: FC(F)(F)C1COC(Cc2cc[c]cc2)C1 + [H] (hydrogen atom) | 112.9
C-H: FC(F)(F)C1[CH]C(Cc2ccccc2)OC1 + [H] (hydrogen atom) | 99.6

FC(F)(F)C1COC(S)C1:

C-F: [F] (fluorine atom) + F[C](F)C1COC(S)C1 | 127.8
C-C: F[C](F)F + SC1C[CH]CO1 | 98.4
C-S: FC(F)(F)C1C[CH]OC1 + [SH] (sulfanyl radical) | 72.0
C-H: FC(F)(F)[C]1COC(S)C1 + [H] (hydrogen atom) | 99.9
C-H: FC(F)(F)C1[CH]OC(S)C1 + [H] (hydrogen atom) | 95.7
C-H: FC(F)(F)C1CO[C](S)C1 + [H] (hydrogen atom) | 93.3
S-H: FC(F)(F)C1COC([S])C1 + [H] (hydrogen atom) | 88.5
C-H: FC(F)(F)C1[CH]C(S)OC1 + [H] (hydrogen atom) | 98.9

FC1CC(C2CC2)CO1:

C-F: [F] (fluorine atom) + [CH]1CC(C2CC2)CO1 | 117.8
C-C: FC1C[CH]CO1 + [CH]1CC1 | 97.3
C-H: F[C]1CC(C2CC2)CO1 + [H] (hydrogen atom) | 100.3
C-H: FC1[CH]C(C2CC2)CO1 + [H] (hydrogen atom) | 100.0
C-H: FC1C[C](C2CC2)CO1 + [H] (hydrogen atom) | 95.4
C-H: FC1CC([C]2CC2)CO1 + [H] (hydrogen atom) | 106.8
C-H: FC1CC(C2[CH]C2)CO1 + [H] (hydrogen atom) | 108.9
C-H: FC1CC(C2CC2)[CH]O1 + [H] (hydrogen atom) | 96.2

FC1CC(Cl)CO1:

C-F: [F] (fluorine atom) + ClC1C[CH]OC1 | 116.7
C-Cl: FC1C[CH]CO1 + [Cl] (chlorine atom) | 81.8
C-H: F[C]1CC(Cl)CO1 + [H] (hydrogen atom) | 100.5
C-H: FC1[CH]C(Cl)CO1 + [H] (hydrogen atom) | 99.1
C-H: FC1C[C](Cl)CO1 + [H] (hydrogen atom) | 96.5
C-H: FC1CC(Cl)[CH]O1 + [H] (hydrogen atom) | 94.5

FC1CCOC1:

C-F: [F] (fluorine atom) + [CH]1CCOC1 | 113.1
C-H: F[C]1CCOC1 + [H] (hydrogen atom) | 100.9
C-H: FC1[CH]COC1 + [H] (hydrogen atom) | 99.6
C-H: FC1C[CH]OC1 + [H] (hydrogen atom) | 94.6
C-H: FC1[CH]OCC1 + [H] (hydrogen atom) | 92.2

FC1COC(C2CC2)C1:

C-F: [F] (fluorine atom) + [CH]1COC(C2CC2)C1 | 113.2
C-C: FC1C[CH]OC1 + [CH]1CC1 | 95.9
C-H: F[C]1COC(C2CC2)C1 + [H] (hydrogen atom) | 100.8
C-H: FC1[CH]OC(C2CC2)C1 + [H] (hydrogen atom) | 92.1
C-H: FC1CO[C](C2CC2)C1 + [H] (hydrogen atom) | 92.7
C-H: FC1COC([C]2CC2)C1 + [H] (hydrogen atom) | 107.6
C-H: FC1COC(C2[CH]C2)C1 + [H] (hydrogen atom) | 109.0
C-H: FC1[CH]C(C2CC2)OC1 + [H] (hydrogen atom) | 100.0